## Electron affinities of radicals (calculated, isolated molecules, 298.15 K, ±0.03 eV)

| radical | anion | electron affinity (eV) |
| --- | --- | --- |
| O=C([CH]CO)Nc1cccc(C(=O)O)c1 | O=C([CH-]CO)Nc1cccc(C(=O)O)c1 | 2.314 |
| O=C([CH]CO)Nc1cccc(Br)c1 | O=C([CH-]CO)Nc1cccc(Br)c1 | 2.338 |
| O=C([CH]CO)Nc1cccc(C(F)(F)F)c1 | O=C([CH-]CO)Nc1cccc(C(F)(F)F)c1 | 2.407 |
| O=C(CCO)[N]c1cccc(Br)c1 | O=C(CCO)[N-]c1cccc(Br)c1 | 3.283 |
| O=C(CCO)[N]c1cccc(C(=O)O)c1 | O=C(CCO)[N-]c1cccc(C(=O)O)c1 | 3.286 |
| O=C(CCO)[N]c1cccc(C(F)(F)F)c1 | O=C(CCO)[N-]c1cccc(C(F)(F)F)c1 | 3.492 |
| [O]C(=O)c1cccc(NC(=O)CCO)c1 | O=C(CCO)Nc1cccc(C(=O)[O-])c1 | 3.869 |